Calculated positions (Å) and forces (eV/Å, ±0.009), distorted molecules. Atoms in the order of the SMILES, hydrogens last

CSC(=O)/C=C/[C@H](O)F

Energy above the relaxed shape: 0.656 eV

16
positions, forces
C -2.065 1.260 2.718 0.418 -0.045 -0.886
S -0.350 1.207 2.087 -0.940 0.082 0.676
C -0.705 0.326 0.608 4.157 0.940 0.321
O -1.753 -0.037 0.245 -3.183 -1.060 -0.886
C 0.583 0.137 -0.156 -0.768 -1.626 -3.421
C 0.542 -0.493 -1.432 -0.401 2.904 5.915
C 1.735 -0.702 -2.168 -0.111 -2.445 -4.141
O 1.870 -2.096 -2.455 0.090 0.886 -0.558
F 2.839 -0.276 -1.618 1.765 1.108 1.385
H -2.426 0.281 2.950 -0.007 -0.664 -0.017
H -2.700 1.694 1.956 -0.022 0.081 -0.078
H -2.101 1.839 3.601 0.175 0.733 0.822
H 1.518 0.531 0.219 -0.096 -0.040 0.129
H -0.381 -0.838 -1.784 -1.034 -0.454 -0.627
H 1.662 -0.305 -3.196 0.031 0.288 0.437
H 1.810 -2.540 -1.627 -0.076 -0.690 0.929

CC(=O)N(C)CF

Energy above the relaxed shape: 1.952 eV

15
positions, forces
C -0.444 -0.928 1.719 -0.201 -3.269 0.394
C -0.264 0.159 0.860 -0.513 12.225 6.464
O -0.298 1.446 1.541 0.143 -5.961 -2.846
N -0.097 0.308 -0.396 0.756 -2.109 -3.383
C 0.215 1.556 -1.079 -0.139 0.349 0.324
C 0.220 -0.899 -1.049 0.210 -0.452 -1.349
F 1.587 -1.184 -0.973 -0.175 0.128 0.077
H 0.439 -1.557 1.617 -0.043 -0.493 0.220
H -0.594 -0.683 2.764 0.073 0.509 -0.325
H -1.306 -1.483 1.352 -0.066 -0.494 0.211
H -0.445 2.335 -0.715 0.020 -0.061 0.084
H 1.245 1.862 -0.898 -0.052 -0.097 0.112
H 0.065 1.413 -2.147 -0.014 -0.174 0.043
H -0.019 -0.821 -2.106 0.022 -0.101 -0.040
H -0.299 -1.738 -0.601 -0.021 0.000 0.015